Bonds broken and formed, calculated (isolated molecules, 298.15 K, bond dissociation enthalpies in kcal/mol, from a machine-learned potential, ±0.5 kcal/mol)

OCN1CCC(C2CC2)C1 + C (methane) -> CO (methanol) + CN1CCC(C2CC2)C1: ΔH 10.4 kcal/mol
  broken: O-C in OCN1CCC(C2CC2)C1 90.4, C-H in C (methane) 104.7
  formed: O-C in CO (methanol) 91.8, C-H in CN1CCC(C2CC2)C1 92.9